Reaction enthalpies from bond strengths, calculated (isolated molecules, 298.15 K, bond dissociation enthalpies in kcal/mol, ±0.4 kcal/mol)

COC(=O)C=NO + N (ammonia) -> COC(N)=O + C=NO: ΔH -6.0 kcal/mol
  broken: C-C in COC(=O)C=NO 96.3, N-H in N (ammonia) 107.2
  formed: C-N in COC(N)=O 104.2, C-H in C=NO 105.3

COCC=NO + O (water) -> COCO + C=NO: ΔH 8.3 kcal/mol
  broken: C-C in COCC=NO 92.7, O-H in O (water) 118.6
  formed: C-O in COCO 97.7, C-H in C=NO 105.3